# Conformers of CCOc1cccc([C@H](CN)B(O)O)c1, computed (gas phase, atoms numbered as in the SMILES, hydrogens last, machine-learned potential, ±0.1 kcal/mol)

conformer	shape	ΔE (kcal/mol)
1	C1-C2-O3-C4 78°; C2-O3-C4-C5 -177°; C7-C8-C9-C10 -111°; C8-C9-C10-N11 174°; C9-C10-N11-H27 173°; hydrogen bond O14-H···N11 1.90 Å	0.00
2	C1-C2-O3-C4 -79°; C2-O3-C4-C5 -4°; C7-C8-C9-C10 -94°; C8-C9-C10-N11 -68°; C9-C10-N11-H27 57°	3.08
3	C1-C2-O3-C4 179°; C2-O3-C4-C5 1°; C7-C8-C9-C10 -119°; C8-C9-C10-N11 -180°; C9-C10-N11-H27 174°	5.73
4	C1-C2-O3-C4 -81°; C2-O3-C4-C5 -180°; C7-C8-C9-C10 -93°; C8-C9-C10-N11 -70°; C9-C10-N11-H27 71°	7.10
5	C1-C2-O3-C4 -77°; C2-O3-C4-C5 176°; C7-C8-C9-C10 -123°; C8-C9-C10-N11 58°; C9-C10-N11-H27 60°	8.43